Enthalpies of homolysis, computed (gas phase, 298.15 K, ±0.018 eV):

methylsulfonylacetylene, C#CS(C)(=O)=O:

| bond | radicals formed | enthalpy of homolysis (eV) |
| --- | --- | --- |
| C-H | [C]#CS(C)(=O)=O + hydrogen atom, [H] | 5.792 |
| C-H | C#CS([CH2])(=O)=O + hydrogen atom, [H] | 4.538 |
| C-S | [C]#C + C[S](=O)=O | 4.103 |
| C-S | C#C[S](=O)=O + methyl radical, [CH3] | 3.242 |

methylthioacetylene, C#CSC:

| bond | radicals formed | enthalpy of homolysis (eV) |
| --- | --- | --- |
| C-H | [C]#CSC + hydrogen atom, [H] | 5.231 |
| C-S | [C]#C + C[S] | 4.637 |
| C-H | C#CS[CH2] + hydrogen atom, [H] | 4.158 |
| C-S | C#C[S] + methyl radical, [CH3] | 2.807 |

nitroacetylene, C#C[N+](=O)[O-]:

| bond | radicals formed | enthalpy of homolysis (eV) |
| --- | --- | --- |
| C-H | [C]#C[N+](=O)[O-] + hydrogen atom, [H] | 5.879 |
| C-N | [C]#C + O=[N+][O-] | 3.255 |

silylacetylene, C#C[SiH3]:

| bond | radicals formed | enthalpy of homolysis (eV) |
| --- | --- | --- |
| C-H | [C]#C[SiH3] + hydrogen atom, [H] | 5.712 |
| C-Si | [C]#C + [SiH3] | 5.504 |
| Si-H | C#C[SiH2] + hydrogen atom, [H] | 3.946 |

trimethylsilylacetylene, C#C[Si](C)(C)C:

| bond | radicals formed | enthalpy of homolysis (eV) |
| --- | --- | --- |
| C-Si | [C]#C + C[Si](C)C | 5.779 |
| C-H | [C]#C[Si](C)(C)C + hydrogen atom, [H] | 5.676 |
| C-H | C#C[Si]([CH2])(C)C + hydrogen atom, [H] | 4.413 |
| C-Si | C#C[Si](C)C + methyl radical, [CH3] | 4.005 |

(4-aminophenyl)acetylene, C#Cc1ccc(N)cc1:

| bond | radicals formed | enthalpy of homolysis (eV) |
| --- | --- | --- |
| C-C | [C]#C + Nc1cc[c]cc1 | 6.126 |
| C-H | [C]#Cc1ccc(N)cc1 + hydrogen atom, [H] | 5.482 |
| C-H | C#Cc1[c]cc(N)cc1 + hydrogen atom, [H] | 4.932 |
| C-H | C#Cc1c[c]c(N)cc1 + hydrogen atom, [H] | 4.917 |
| C-N | C#Cc1cc[c]cc1 + amino radical, [NH2] | 4.550 |
| N-H | C#Cc1ccc([NH])cc1 + hydrogen atom, [H] | 3.914 |

ethynylbenzene, C#Cc1ccccc1:

| bond | radicals formed | enthalpy of homolysis (eV) |
| --- | --- | --- |
| C-C | [C]#C + phenyl radical, [c]1ccccc1 | 6.054 |
| C-H | [C]#Cc1ccccc1 + hydrogen atom, [H] | 5.672 |
| C-H | C#Cc1[c]cccc1 + hydrogen atom, [H] | 4.941 |
| C-H | C#Cc1cc[c]cc1 + hydrogen atom, [H] | 4.898 |
| C-H | C#Cc1c[c]ccc1 + hydrogen atom, [H] | 4.894 |

2-ethynylfuran, C#Cc1ccco1:

| bond | radicals formed | enthalpy of homolysis (eV) |
| --- | --- | --- |
| C-C | [C]#C + [c]1ccco1 | 6.357 |
| C-H | [C]#Cc1ccco1 + hydrogen atom, [H] | 5.433 |
| C-H | C#Cc1[c]cco1 + hydrogen atom, [H] | 5.227 |
| C-H | C#Cc1c[c]co1 + hydrogen atom, [H] | 5.208 |
| C-H | C#Cc1cc[c]o1 + hydrogen atom, [H] | 5.197 |